## Computed reaction enthalpies from bond strengths (isolated molecules, 298.15 K, bond dissociation enthalpies in kJ/mol, machine-learned potential, ±2 kJ/mol)

CC(C)C(=O)C1CC1 + BrBr → Br + CC(CBr)C(=O)C1CC1: ΔH -44.9 kJ/mol
  broken: H-C in CC(C)C(=O)C1CC1 424.0, Br-Br in BrBr 192.5
  formed: H-Br in Br 364.7, C-Br in CC(CBr)C(=O)C1CC1 296.7